## Computed electron affinities of radicals (isolated molecules, 298.15 K, ±2 kJ/mol)

radical: anion | electron affinity (kJ/mol)
- COc1cc(C[NH])nc(C(C)=O)c1: COc1cc(C[NH-])nc(C(C)=O)c1 | 126
- [CH2]C(=O)c1cc(OC)cc(CN)n1: [CH2-]C(=O)c1cc(OC)cc(CN)n1 | 207
- COc1cc(C[O])cc(F)n1: COc1cc(C[O-])cc(F)n1 | 241